One bond to hydrogen stretched or pressed: calculated positions (Å) and forces (eV/Å, ±0.009); atoms in the order of the SMILES, hydrogens last

molecule                              bond    relaxed length (Å)  length (Å)  force on H, away from its neighbour (eV/Å)  energy above the relaxed shape (eV)
CP(C)[C@H](Cl)CO                      C1–H8   1.090               1.001       3.759                                       0.151
C=C[C@H](OC(F)(F)F)S/C=C\c1ccc(C)cc1  C1–H19  1.079               1.402       -4.878                                      1.055

CP(C)[C@H](Cl)CO:

{"atoms": ["C", "P", "C", "C", "Cl", "C", "O", "H", "H", "H", "H", "H", "H", "H", "H", "H", "H"],
 "positions": [[-0.074, -1.507, 1.174], [0.447, 0.246, 1.073], [-1.033, 1.059, 1.779], [0.187, 0.608, -0.723], [-1.433, 0.129, -1.375], [1.253, -0.029, -1.595], [1.183, 0.388, -2.939], [-0.973, -1.659, 0.76], [-0.114, -1.785, 2.227], [0.661, -2.147, 0.69], [-1.064, 0.85, 2.849], [-1.955, 0.706, 1.318], [-0.955, 2.138, 1.65], [0.225, 1.69, -0.846], [1.188, -1.119, -1.516], [2.228, 0.285, -1.224], [0.308, 0.16, -3.264]],
 "forces": [[3.209, 0.489, 1.478], [0.063, 0.038, 0.014], [-0.009, 0.006, 0.016], [-0.013, 0.005, 0.013], [0.002, -0.017, 0.007], [0.013, -0.039, -0.005], [-0.002, 0.003, 0.003], [-3.376, -0.533, -1.565], [0.063, 0.011, 0.024], [0.058, 0.015, 0.036], [0.003, 0.003, -0.01], [-0.009, 0.0, -0.004], [0.0, -0.013, -0.001], [0.001, 0.009, 0.001], [0.003, 0.021, -0.002], [-0.006, -0.001, -0.001], [0.0, 0.002, -0.002]]}

C=C[C@H](OC(F)(F)F)S/C=C\c1ccc(C)cc1:

{"atoms": ["C", "C", "C", "O", "C", "F", "F", "F", "S", "C", "C", "C", "C", "C", "C", "C", "C", "C", "H", "H", "H", "H", "H", "H", "H", "H", "H", "H", "H", "H", "H"],
 "positions": [[-2.153, -3.982, -0.191], [-1.71, -3.003, -0.975], [-0.286, -2.818, -1.386], [0.507, -3.849, -0.784], [1.465, -4.379, -1.563], [2.119, -5.276, -0.851], [0.955, -4.987, -2.641], [2.332, -3.473, -2.012], [0.328, -1.158, -0.98], [-0.014, -1.149, 0.737], [-0.079, -0.068, 1.529], [0.1, 1.338, 1.166], [-0.56, 2.317, 1.916], [-0.446, 3.663, 1.597], [0.344, 4.083, 0.528], [0.459, 5.536, 0.166], [1.027, 3.11, -0.202], [0.911, 1.762, 0.108], [-1.289, -4.963, 0.317], [-3.199, -4.04, 0.069], [-2.382, -2.244, -1.355], [-0.198, -2.869, -2.472], [-0.177, -2.131, 1.162], [-0.328, -0.258, 2.566], [-1.175, 2.014, 2.753], [-0.975, 4.399, 2.189], [0.067, 6.171, 0.957], [1.498, 5.815, -0.011], [-0.099, 5.754, -0.746], [1.668, 3.413, -1.02], [1.489, 1.044, -0.457]],
 "forces": [[2.602, -2.883, 1.483], [0.277, -0.346, 0.19], [0.072, -0.055, 0.011], [0.086, 0.071, -0.083], [-0.068, 0.037, 0.012], [0.004, -0.006, 0.007], [0.002, 0.0, 0.005], [0.031, 0.0, -0.013], [0.007, 0.005, 0.002], [-0.013, -0.01, 0.002], [-0.004, 0.001, 0.016], [-0.002, 0.003, -0.021], [0.008, 0.003, 0.006], [0.02, -0.003, -0.029], [-0.025, 0.008, 0.033], [0.034, -0.006, -0.036], [0.005, 0.033, -0.015], [0.018, -0.044, -0.002], [-3.013, 3.407, -1.762], [0.08, -0.211, 0.13], [-0.071, -0.017, 0.024], [0.001, -0.004, -0.008], [0.002, 0.003, -0.004], [0.002, 0.0, -0.009], [-0.008, -0.003, 0.006], [-0.003, 0.008, 0.01], [-0.009, 0.006, 0.019], [-0.024, -0.006, 0.003], [0.004, -0.001, 0.009], [0.002, -0.004, 0.0], [-0.017, 0.016, 0.013]]}